Bond lengths and angles of N#CCC(=O)C(=O)c1ccco1 (computed, isolated molecules, atoms numbered as in the SMILES, hydrogens last)

bond     length (Å)
N1#C2    1.155
C2-C3    1.457
C3-C4    1.520
C4=O5    1.203
C4-C6    1.536
C6=O7    1.216
C6-C8    1.452
C8:C9    1.370
C9:C10   1.420
C10:C11  1.361
C11:O12  1.347
O12:C8   1.363

angle        value (degrees)
N1-C2-C3     179.2
C2-C3-C4     112.0
C3-C4-O5     123.8
C3-C4-C6     113.1
O5-C4-C6     123.1
C4-C6-O7     118.1
C4-C6-C8     118.3
O7-C6-C8     123.7
C6-C8-C9     134.2
C6-C8-O12    115.8
C9-C8-O12    110.1
C8-C9-C10    106.2
C9-C10-C11   105.9
C10-C11-O12  111.3